Conformers, calculated (isolated molecules, atoms numbered as in the SMILES, hydrogens last, ±0.4 kJ/mol):

**COCCCCC(F)F**

conformer: shape, ΔE (kJ/mol)
1: C1-O2-C3-C4 179°; O2-C3-C4-C5 -63°; C3-C4-C5-C6 -179°; C4-C5-C6-C7 -180°; C5-C6-C7-F8 -64°, 0.0
2: C1-O2-C3-C4 -178°; O2-C3-C4-C5 -54°; C3-C4-C5-C6 -59°; C4-C5-C6-C7 -177°; C5-C6-C7-F8 -178°, 1.0
3: C1-O2-C3-C4 180°; O2-C3-C4-C5 75°; C3-C4-C5-C6 -60°; C4-C5-C6-C7 -57°; C5-C6-C7-F8 -58°, 1.4
4: C1-O2-C3-C4 179°; O2-C3-C4-C5 -64°; C3-C4-C5-C6 175°; C4-C5-C6-C7 64°; C5-C6-C7-F8 58°, 2.6
5: C1-O2-C3-C4 179°; O2-C3-C4-C5 74°; C3-C4-C5-C6 -67°; C4-C5-C6-C7 -175°; C5-C6-C7-F8 61°, 4.2

**COCCCCC1CCC1**

1: C1-O2-C3-C4 180°; O2-C3-C4-C5 63°; C3-C4-C5-C6 179°; C4-C5-C6-C7 -180°; C5-C6-C7-C8 173°, 0.0
2: C1-O2-C3-C4 -179°; O2-C3-C4-C5 64°; C3-C4-C5-C6 178°; C4-C5-C6-C7 180°; C5-C6-C7-C8 -174°, 0.1
3: C1-O2-C3-C4 -179°; O2-C3-C4-C5 63°; C3-C4-C5-C6 -178°; C4-C5-C6-C7 -67°; C5-C6-C7-C8 -170°, 1.9
4: C1-O2-C3-C4 -180°; O2-C3-C4-C5 57°; C3-C4-C5-C6 57°; C4-C5-C6-C7 60°; C5-C6-C7-C8 169°, 2.3
5: C1-O2-C3-C4 -179°; O2-C3-C4-C5 64°; C3-C4-C5-C6 179°; C4-C5-C6-C7 179°; C5-C6-C7-C8 -174°, 3.3

**COCCCCF**

1: C1-O2-C3-C4 -180°; O2-C3-C4-C5 -62°; C3-C4-C5-C6 -178°; C4-C5-C6-F7 62°, 0.0
2: C1-O2-C3-C4 178°; O2-C3-C4-C5 54°; C3-C4-C5-C6 55°; C4-C5-C6-F7 56°, 0.9
3: C1-O2-C3-C4 178°; O2-C3-C4-C5 -65°; C3-C4-C5-C6 -180°; C4-C5-C6-F7 178°, 3.3
4: C1-O2-C3-C4 -178°; O2-C3-C4-C5 -179°; C3-C4-C5-C6 -179°; C4-C5-C6-F7 64°, 4.0
5: C1-O2-C3-C4 -180°; O2-C3-C4-C5 72°; C3-C4-C5-C6 -65°; C4-C5-C6-F7 -171°, 4.3

18
COCCCCF conformer 1, 0.0 kJ/mol
C -0.6018 1.8871 -2.1898
O 0.0528 1.1711 -1.1702
C -0.8316 0.8422 -0.1196
C -0.0690 0.0826 0.9405
C 0.5024 -1.2278 0.4193
C 1.2324 -2.0045 1.4835
F 0.3526 -2.3565 2.5049
H -1.4098 1.2958 -2.6319
H -1.0239 2.8215 -1.8071
H 0.1346 2.1148 -2.9549
H -1.2658 1.7573 0.2998
H -1.6570 0.2307 -0.5083
H 0.7403 0.7153 1.3121
H -0.7391 -0.1146 1.7782
H -0.2982 -1.8502 0.0132
H 1.1992 -1.0269 -0.3960
H 2.0269 -1.4099 1.9361
H 1.6549 -2.9280 1.0902

18
COCCCCF conformer 2, 0.9 kJ/mol
C -2.5927 0.4055 0.1052
O -1.2403 0.7280 -0.1140
C -0.5711 -0.3020 -0.8119
C 0.8610 0.1193 -1.0583
C 1.6036 0.5321 0.2093
C 1.5822 -0.5186 1.2904
F 2.0951 -1.7199 0.8020
H -3.1246 0.2715 -0.8418
H -2.6901 -0.5143 0.6910
H -3.0417 1.2282 0.6543
H -0.6101 -1.2305 -0.2285
H -1.0762 -0.4965 -1.7653
H 1.3796 -0.7137 -1.5341
H 0.8695 0.9532 -1.7608
H 2.6389 0.7679 -0.0389
H 1.1507 1.4340 0.6238
H 0.5689 -0.7179 1.6374
H 2.1972 -0.2263 2.1403

18
COCCCCF conformer 3, 3.3 kJ/mol
C -2.9117 -0.3425 -0.3216
O -1.6244 0.2263 -0.2875
C -0.8663 -0.2738 0.7915
C 0.5164 0.3357 0.7384
C 1.2938 -0.0883 -0.5005
C 2.6662 0.5348 -0.5191
F 3.3713 0.1075 -1.6374
H -2.8602 -1.4267 -0.4613
H -3.4600 -0.1359 0.6028
H -3.4427 0.1013 -1.1584
H -1.3600 -0.0262 1.7390
H -0.8021 -1.3681 0.7258
H 0.4173 1.4229 0.7695
H 1.0572 0.0351 1.6395
H 1.4000 -1.1749 -0.5168
H 0.7504 0.2026 -1.3984
H 3.2456 0.2475 0.3597
H 2.6091 1.6228 -0.5651

18
COCCCCF conformer 4, 4.0 kJ/mol
C 1.9724 1.6588 1.9271
O 1.6197 0.5169 1.1846
C 0.3975 0.6948 0.5064
C 0.0594 -0.5806 -0.2291
C -1.2404 -0.4541 -1.0098
C -1.6063 -1.7230 -1.7375
F -1.8437 -2.7429 -0.8225
H 2.9194 1.4499 2.4158
H 1.2178 1.8843 2.6873
H 2.0869 2.5340 1.2797
H 0.4790 1.5354 -0.1965
H -0.3962 0.9435 1.2235
H 0.8794 -0.8234 -0.9079
H -0.0163 -1.3952 0.4904
H -1.1578 0.3425 -1.7545
H -2.0617 -0.1850 -0.3421
H -2.5133 -1.6008 -2.3278
H -0.7958 -2.0552 -2.3871

**COCCCCS**

1: C1-O2-C3-C4 -179°; O2-C3-C4-C5 63°; C3-C4-C5-C6 -176°; C4-C5-C6-S7 -67°; C5-C6-S7-H19 72°, 0.0
2: C1-O2-C3-C4 -178°; O2-C3-C4-C5 64°; C3-C4-C5-C6 -179°; C4-C5-C6-S7 -178°; C5-C6-S7-H19 -61°, 0.1
3: C1-O2-C3-C4 179°; O2-C3-C4-C5 55°; C3-C4-C5-C6 55°; C4-C5-C6-S7 63°; C5-C6-S7-H19 -71°, 0.4
4: C1-O2-C3-C4 180°; O2-C3-C4-C5 -61°; C3-C4-C5-C6 -178°; C4-C5-C6-S7 -63°; C5-C6-S7-H19 -62°, 1.3
5: C1-O2-C3-C4 179°; O2-C3-C4-C5 54°; C3-C4-C5-C6 57°; C4-C5-C6-S7 173°; C5-C6-S7-H19 61°, 1.7

19
COCCCCS conformer 1, 0.0 kJ/mol
C -1.9865 1.8744 1.5802
O -1.2158 1.2892 0.5585
C -1.0426 -0.0960 0.7687
C -0.1957 -0.6583 -0.3502
C 1.2075 -0.0729 -0.3715
C 2.0484 -0.5609 -1.5403
S 2.4776 -2.3257 -1.4953
H -2.0926 2.9295 1.3460
H -2.9791 1.4168 1.6377
H -1.4976 1.7688 2.5538
H -0.5554 -0.2664 1.7382
H -2.0207 -0.5911 0.7973
H -0.6960 -0.4576 -1.3012
H -0.1476 -1.7424 -0.2272
H 1.1343 1.0144 -0.4326
H 1.7183 -0.3134 0.5637
H 1.5629 -0.3421 -2.4905
H 3.0144 -0.0577 -1.5477
H 1.2662 -2.8086 -1.7877

19
COCCCCS conformer 2, 0.1 kJ/mol
C -0.6322 1.9284 2.3416
O -0.0652 0.9188 1.5418
C 0.2683 1.3982 0.2572
C 0.8270 0.2526 -0.5564
C -0.1953 -0.8519 -0.7905
C 0.3901 -2.0020 -1.5902
S -0.8011 -3.3179 -1.9615
H -0.8459 1.4926 3.3133
H 0.0581 2.7683 2.4683
H -1.5620 2.3038 1.9029
H -0.6254 1.8118 -0.2287
H 1.0049 2.2064 0.3421
H 1.6996 -0.1489 -0.0365
H 1.1755 0.6472 -1.5143
H -0.5542 -1.2198 0.1713
H -1.0621 -0.4504 -1.3199
H 0.7299 -1.6580 -2.5678
H 1.2512 -2.4323 -1.0811
H -1.0612 -3.6471 -0.6915

19
COCCCCS conformer 3, 0.4 kJ/mol
C -0.8898 0.4679 -2.5619
O -0.7827 0.7565 -1.1882
C 0.5373 0.5751 -0.7234
C 0.5978 0.9336 0.7459
C -0.4107 0.1752 1.6014
C -0.3262 -1.3394 1.4823
S 1.2374 -2.0667 2.0541
H -1.9292 0.6051 -2.8449
H -0.2624 1.1394 -3.1559
H -0.5923 -0.5642 -2.7729
H 0.8432 -0.4676 -0.8877
H 1.2266 1.2070 -1.2960
H 0.4209 2.0043 0.8537
H 1.6123 0.7420 1.1020
H -0.2744 0.4566 2.6464
H -1.4177 0.4749 1.3068
H -1.0788 -1.8042 2.1178
H -0.5214 -1.6706 0.4643
H 2.0103 -1.6251 1.0564

19
COCCCCS conformer 4, 1.3 kJ/mol
C 1.7201 2.3936 -0.8768
O 0.8592 1.4970 -0.2179
C 0.0341 0.8069 -1.1321
C -0.8558 -0.1453 -0.3658
C -0.0618 -1.1926 0.3996
C -0.9291 -2.2008 1.1382
S -1.9669 -1.4904 2.4493
H 1.1556 3.1574 -1.4209
H 2.3340 2.8741 -0.1206
H 2.3682 1.8690 -1.5862
H -0.5699 1.5236 -1.7014
H 0.6601 0.2579 -1.8493
H -1.4784 0.4248 0.3237
H -1.5263 -0.6360 -1.0767
H 0.5747 -1.7439 -0.2999
H 0.6050 -0.6957 1.1053
H -1.6402 -2.6697 0.4565
H -0.3211 -2.9932 1.5692
H -0.9613 -1.0365 3.2058

**COCCCC[Si](C)(C)C**

1: C1-O2-C3-C4 -180°; O2-C3-C4-C5 63°; C3-C4-C5-C6 179°; C4-C5-C6-Si7 179°; C5-C6-Si7-C8 -61°, 0.0
2: C1-O2-C3-C4 -180°; O2-C3-C4-C5 59°; C3-C4-C5-C6 62°; C4-C5-C6-Si7 176°; C5-C6-Si7-C8 180°, 0.8
3: C1-O2-C3-C4 180°; O2-C3-C4-C5 -180°; C3-C4-C5-C6 -180°; C4-C5-C6-Si7 180°; C5-C6-Si7-C8 -61°, 1.6
4: C1-O2-C3-C4 -180°; O2-C3-C4-C5 -66°; C3-C4-C5-C6 -179°; C4-C5-C6-Si7 -65°; C5-C6-Si7-C8 -158°, 3.7
5: C1-O2-C3-C4 71°; O2-C3-C4-C5 57°; C3-C4-C5-C6 179°; C4-C5-C6-Si7 180°; C5-C6-Si7-C8 -61°, 4.6

**COCCCCc1ccc(N)cc1**

1: C1-O2-C3-C4 179°; O2-C3-C4-C5 -63°; C3-C4-C5-C6 -180°; C4-C5-C6-C7 63°; C5-C6-C7-C8 -104°, 0.0
2: C1-O2-C3-C4 -180°; O2-C3-C4-C5 55°; C3-C4-C5-C6 59°; C4-C5-C6-C7 58°; C5-C6-C7-C8 -115°, 0.8
3: C1-O2-C3-C4 -179°; O2-C3-C4-C5 64°; C3-C4-C5-C6 -180°; C4-C5-C6-C7 -179°; C5-C6-C7-C8 93°, 1.3
4: C1-O2-C3-C4 179°; O2-C3-C4-C5 -62°; C3-C4-C5-C6 -178°; C4-C5-C6-C7 -61°; C5-C6-C7-C8 -69°, 1.6
5: C1-O2-C3-C4 179°; O2-C3-C4-C5 57°; C3-C4-C5-C6 59°; C4-C5-C6-C7 175°; C5-C6-C7-C8 81°, 2.5